Calculated forces (kJ/mol/Å, ±0.9) and positions (Å), distorted molecules. Atoms in the order of the SMILES, hydrogens last

## [N-]=[N+]=NCC(=O)NCc1ccccc1

Energy above the relaxed shape: 894.4 kJ/mol

atom Fx Fy Fz x y z
N1 -1.0 -665.4 49.0 1.157 -5.464 -0.755
N2 -52.4 1102.6 -84.8 1.216 -4.393 -0.810
N3 75.9 -338.3 -60.6 1.167 -3.013 -0.761
C4 -710.9 263.1 1429.4 0.621 -2.392 -2.050
C5 265.7 -121.2 607.6 0.609 -0.907 -1.879
O6 -265.2 351.8 -458.3 0.032 -0.244 -2.608
N7 -24.5 -2501.8 -548.7 1.149 -0.295 -0.596
C8 71.2 1781.6 1099.6 1.202 0.856 -0.567
C9 -163.1 209.4 165.0 0.034 1.316 0.498
C10 769.8 -111.9 -522.4 0.203 1.635 1.964
C11 -647.2 42.1 355.7 -0.686 2.225 2.673
C12 769.2 -264.3 -465.0 -2.117 2.171 2.181
C13 251.9 193.5 409.8 -2.345 1.698 0.870
C14 322.7 -234.4 -379.5 -1.283 1.495 0.059
H15 641.8 -453.6 -1246.4 0.969 -2.669 -2.788
H16 66.9 50.9 -44.7 -0.458 -2.696 -2.018
H17 -18.7 339.9 -18.0 1.491 -1.227 -0.104
H18 14.3 -97.4 -160.4 1.970 1.318 0.198
H19 -25.0 207.2 -401.8 1.237 1.516 -1.299
H20 -260.8 -85.6 -51.2 1.366 1.769 2.294
H21 -25.7 36.5 -175.5 -0.512 2.380 3.792
H22 -552.4 227.6 451.4 -2.753 2.481 2.794
H23 -430.0 6.3 -161.8 -3.240 1.764 0.473
H24 -72.6 60.9 211.3 -1.329 1.257 -1.088

## C#C/C=C\[C@H]1C[C@H]1F

Energy above the relaxed shape: 16.1 kJ/mol

atom Fx Fy Fz x y z
C1 0.1 -0.5 -0.5 -0.725 1.418 2.913
C2 -0.7 2.0 1.0 -0.458 0.386 2.344
C3 0.7 -0.9 -1.3 -0.145 -0.841 1.691
C4 -2.3 0.7 3.1 0.084 -0.946 0.372
C5 4.3 -2.2 0.1 0.041 0.180 -0.567
C6 155.8 -198.1 -9.9 1.057 0.221 -1.708
C7 3.2 -8.5 -4.2 -0.365 -0.070 -1.987
F8 -2.1 1.9 0.2 -0.679 -1.355 -2.335
H9 0.2 -0.3 0.0 -0.961 2.324 3.414
H10 0.4 0.1 0.0 -0.096 -1.725 2.311
H11 0.8 -1.4 -1.1 0.307 -1.921 -0.038
H12 0.9 0.5 0.6 -0.259 1.129 -0.146
H13 -168.6 210.1 13.4 1.799 -0.704 -1.773
H14 6.7 -2.9 -0.9 1.465 1.176 -2.000
H15 0.7 -0.5 -0.6 -0.993 0.645 -2.497

## C[C@H](Cc1ccncc1)OC(=O)CN(C)C

Energy above the relaxed shape: 1117.1 kJ/mol

atom Fx Fy Fz x y z
C1 452.6 -945.6 -29.3 -1.219 -2.794 1.553
C2 -166.1 1014.3 -230.1 -1.033 -1.705 0.833
C3 30.2 -588.9 -172.2 -1.822 -1.407 -0.468
C4 691.9 48.0 -247.3 -2.082 -0.079 -0.975
C5 -520.9 -928.6 562.7 -3.134 0.690 -0.936
C6 -335.3 1040.1 -461.8 -3.175 1.903 -1.265
N7 420.1 -183.8 90.9 -2.305 2.583 -1.976
C8 -814.8 263.2 97.1 -0.920 1.811 -2.045
C9 85.5 -542.2 285.9 -0.856 0.581 -1.707
O10 308.3 167.9 45.2 0.251 -1.301 0.520
C11 -354.3 -460.9 -326.9 0.970 -0.502 1.627
O12 78.2 171.8 227.1 0.451 -0.709 2.659
C13 633.2 -439.4 253.2 2.247 -0.059 1.152
N14 -629.1 513.2 -69.8 2.494 0.561 -0.017
C15 209.2 240.2 264.8 3.730 0.834 -0.493
C16 152.0 -457.1 501.2 1.762 1.951 0.299
H17 -155.0 197.4 219.2 -0.644 -3.777 0.688
H18 -42.7 34.1 9.9 -0.531 -2.939 2.385
H19 -286.1 -70.5 60.2 -2.146 -3.168 1.693
H20 20.6 -13.8 -54.0 -1.434 -0.900 1.536
H21 -123.2 266.6 149.6 -1.216 -2.222 -1.262
H22 -26.2 22.7 65.4 -2.756 -1.982 -0.494
H23 281.0 194.4 -165.5 -4.161 0.106 -0.363
H24 168.9 -155.4 77.3 -4.181 2.527 -1.319
H25 407.4 307.6 -288.9 -0.335 2.361 -2.570
H26 -253.7 65.2 27.8 0.205 0.053 -1.788
H27 -206.6 259.6 174.7 2.974 -1.292 0.780
H28 -99.3 -39.6 -192.2 2.853 0.317 2.131
H29 57.9 2.4 23.9 3.599 1.479 -1.364
H30 169.6 -84.6 -15.3 4.112 -0.110 -0.760
H31 -28.1 -176.6 -306.7 4.275 1.508 0.558
H32 -154.3 -138.5 -184.7 2.344 2.476 1.235
H33 6.3 66.4 72.9 0.744 1.581 0.449
H34 23.3 350.2 -464.2 1.700 2.602 -0.410

## OCC/C=C/C=C/CCO

Energy above the relaxed shape: 305.9 kJ/mol

atom Fx Fy Fz x y z
O1 68.0 195.2 42.0 -2.096 -3.388 -3.302
C2 223.3 -135.8 379.2 -1.408 -2.176 -2.931
C3 -68.4 -63.3 339.1 -2.037 -1.788 -1.592
C4 103.0 355.5 -196.7 -1.474 -0.556 -0.962
C5 -87.7 -262.4 32.1 -0.728 -0.397 0.153
C6 149.2 -33.9 380.7 -0.134 0.818 0.581
C7 -216.1 -386.9 -259.1 0.531 0.984 1.799
C8 293.0 39.0 641.9 1.130 2.160 2.234
C9 127.3 -486.4 63.8 2.665 2.189 2.303
O10 -31.3 22.4 -121.3 3.243 1.892 1.050
H11 18.9 -89.4 -157.9 -1.760 -3.514 -4.162
H12 -40.2 7.6 -146.0 -1.432 -1.276 -3.501
H13 -324.0 26.9 -91.8 -0.167 -2.365 -2.664
H14 -46.4 123.7 -224.4 -1.871 -2.603 -0.718
H15 123.6 -78.2 -65.3 -3.159 -1.566 -1.598
H16 -6.8 -268.1 133.2 -1.539 0.500 -1.605
H17 15.9 135.5 -79.3 -0.636 -1.326 0.818
H18 -33.7 161.2 -166.2 -0.273 1.707 0.082
H19 16.7 26.3 -31.4 0.592 0.104 2.455
H20 15.2 -67.4 -176.5 0.878 2.373 3.375
H21 -171.1 419.6 -280.5 0.816 2.998 1.847
H22 -75.5 -49.2 -8.6 3.199 3.069 2.708
H23 -101.5 336.0 -73.6 3.012 1.073 2.943
H24 48.5 72.0 66.6 2.692 1.221 0.587

## CC#CCC(=O)/C=C(\O)C(C)C

Energy above the relaxed shape: 83.3 kJ/mol

atom Fx Fy Fz x y z
C1 417.6 -435.1 -152.9 1.768 -3.428 2.191
C2 -21.5 198.8 -41.1 2.267 -2.287 1.555
C3 8.9 9.0 -6.7 2.568 -1.224 1.072
C4 7.6 -7.4 -6.1 2.926 0.059 0.477
C5 -0.4 -2.9 1.5 1.815 0.769 -0.285
O6 0.3 1.0 -0.9 2.151 1.666 -1.072
C7 0.9 -0.1 0.6 0.442 0.417 -0.056
C8 -1.8 2.5 -1.8 -0.555 1.075 -0.716
O9 1.1 -2.1 2.2 -0.309 2.045 -1.583
C10 0.7 -0.8 -2.1 -2.010 0.768 -0.535
C11 1.0 1.2 1.6 -2.607 0.262 -1.849
C12 -1.5 2.0 -2.1 -2.758 2.001 -0.033
H13 -210.3 206.3 80.0 2.649 -4.335 1.865
H14 -34.6 42.1 168.4 1.877 -3.516 3.222
H15 -169.3 -15.1 -42.2 0.940 -3.910 1.781
H16 1.2 3.5 -1.6 3.760 -0.051 -0.215
H17 0.3 -0.4 1.4 3.257 0.753 1.253
H18 0.7 0.0 -0.1 0.197 -0.373 0.634
H19 -1.0 0.3 -0.2 0.681 2.144 -1.606
H20 -0.6 -1.4 0.3 -2.076 -0.021 0.215
H21 -0.8 -0.3 0.2 -3.661 0.028 -1.712
H22 0.6 0.1 -0.9 -2.097 -0.637 -2.194
H23 -0.1 -0.3 0.1 -2.520 1.025 -2.621
H24 0.8 0.5 0.8 -2.355 2.350 0.916
H25 -0.2 0.2 0.7 -3.811 1.761 0.109
H26 0.4 -1.5 0.9 -2.685 2.811 -0.757

## Cc1ccc(/C=N/C(=O)CC(N)=O)cc1

Energy above the relaxed shape: 501.0 kJ/mol

atom Fx Fy Fz x y z
C1 -928.5 416.6 364.5 -2.191 -4.204 -2.204
C2 -25.8 -392.0 -208.1 -1.715 -2.916 -1.525
C3 -181.6 468.5 -35.1 -2.455 -1.827 -1.640
C4 -910.7 -239.7 -344.9 -1.868 -0.536 -1.198
C5 694.5 267.1 364.7 -0.724 -0.579 -0.678
C6 -317.1 37.3 -133.9 -0.197 0.699 -0.103
N7 693.4 154.6 204.9 0.941 0.809 0.298
C8 -478.0 331.0 -191.1 1.561 2.076 0.724
O9 224.4 -606.0 243.5 1.208 3.235 0.114
C10 -528.1 361.4 -283.9 2.283 1.988 2.115
C11 214.5 636.3 521.2 2.316 3.303 2.751
N12 46.4 -2.3 96.9 2.233 4.588 2.137
O13 -103.1 -171.4 -375.5 2.582 3.416 4.020
C14 -224.6 -425.8 -84.9 0.142 -1.657 -0.597
C15 479.7 136.8 82.9 -0.457 -2.938 -1.008
H16 228.9 84.0 -162.8 -3.007 -4.724 -1.418
H17 524.1 -481.1 -186.4 -1.549 -4.837 -2.467
H18 144.5 18.3 76.0 -2.961 -4.034 -3.035
H19 157.7 6.6 78.7 -3.481 -1.851 -2.140
H20 103.6 -56.7 12.4 -2.558 0.339 -1.248
H21 -122.3 9.4 -38.7 -0.757 1.617 -0.037
H22 537.3 -225.4 -46.1 3.169 1.696 1.871
H23 -66.0 -200.3 100.0 1.677 1.470 2.770
H24 -48.9 -325.2 -77.2 2.432 5.535 2.652
H25 -17.7 -18.6 -45.7 2.021 4.673 1.169
H26 53.3 18.4 16.1 1.111 -1.597 -0.171
H27 -149.4 198.3 52.3 0.218 -3.898 -1.119